Enthalpies of isomers of C9H14O3, calculated (isolated molecules, 298.15 K, ±2 kJ/mol):

{"isomer": "COC(=O)[C@H]1CCC=C[C@@H]1CO", "enthalpy_above_the_lowest_of_these_kj_per_mol": 0}
{"isomer": "COC(=O)[C@H]1CCC=C[C@@H]1OC", "enthalpy_above_the_lowest_of_these_kj_per_mol": 43}